## Calculated bonds broken and formed (gas phase, 298.15 K, bond dissociation enthalpies in kJ/mol, from a machine-learned potential, ±2 kJ/mol)

C#CCC(O)CC(=O)O + N -> C#CCC(O)CC(N)=O + O
Broken: C-O in C#CCC(O)CC(=O)O 463, N-H in N 449
Formed: C-N in C#CCC(O)CC(N)=O 423, O-H in O 496
ΔH = 912 - 919 = -7 kJ/mol

C#CCC(O)CC(C)(C)C + BrBr -> C#CCBr + CC(C)(C)CC(O)Br
Broken: C-C in C#CCC(O)CC(C)(C)C 317, Br-Br in BrBr 192
Formed: C-Br in C#CCBr 237, C-Br in CC(C)(C)CC(O)Br 288
ΔH = 509 - 525 = -16 kJ/mol

C#CCC(O)CN + N -> NCN + C#CCCO
Broken: C-C in C#CCC(O)CN 345, N-H in N 449
Formed: C-N in NCN 342, C-H in C#CCCO 401
ΔH = 794 - 743 = 51 kJ/mol

C#CCC(O)COC + O -> COCC(O)CO + C#C
Broken: C-C in C#CCC(O)COC 528, O-H in O 496
Formed: C-O in COCC(O)CO 404, C-H in C#C 557
ΔH = 1024 - 961 = 63 kJ/mol